Computed reaction enthalpies from bond strengths (isolated molecules, 298.15 K, bond dissociation enthalpies in kcal/mol, ±0.5 kcal/mol):

CN(C)CC(O)(C#N)c1ccc(F)cc1 + methane (C) -> CC(O)(C#N)c1ccc(F)cc1 + trimethylamine (CN(C)C); broken C-C in CN(C)CC(O)(C#N)c1ccc(F)cc1 63.0, C-H in methane (C) 104.7; formed C-C in CC(O)(C#N)c1ccc(F)cc1 69.5, C-H in trimethylamine (CN(C)C) 92.4; ΔH 167.7 - 161.9 = 5.8 kcal/mol

CC(C)c1cscn1 + hydrogen peroxide (OO) -> Oc1cscn1 + 2-propanol (CC(C)O); broken C-C in CC(C)c1cscn1 104.9, O-O in hydrogen peroxide (OO) 50.1; formed C-O in Oc1cscn1 115.5, C-O in 2-propanol (CC(C)O) 95.4; ΔH 155.0 - 210.9 = -55.9 kcal/mol

CSCOCOC(C)=O + hydrogen ([H][H]) -> acetic acid (CC(=O)O) + COCSC; broken O-C in CSCOCOC(C)=O 89.3, H-H in hydrogen ([H][H]) 104.1; formed O-H in acetic acid (CC(=O)O) 109.3, C-H in COCSC 96.9; ΔH 193.4 - 206.2 = -12.8 kcal/mol